Relaxed molecules: calculated positions (Å); atoms in no particular order

atom	x (Å)	y (Å)	z (Å)
H1	-0.947	1.557	3.087
C2	1.083	-0.630	-1.180
C3	-1.174	-0.150	1.875
H4	-1.276	0.387	-0.177
H5	0.960	-2.446	-0.233
C6	0.774	1.431	-2.476
C7	0.377	0.029	-2.340
N8	1.102	2.537	-2.555
H9	2.146	-0.777	-1.329
H10	0.607	-0.493	-3.268
C11	-0.541	0.386	0.628
C12	-1.298	0.536	3.009
H13	1.421	-0.522	0.965
C14	0.637	-0.460	0.219
N15	0.334	-1.702	-0.516
H16	-0.701	-0.024	-2.200
H17	-1.756	0.101	3.885
H18	-1.533	-1.172	1.822
H19	-0.216	1.416	0.785

SMILES: C=CC[C@H]1N[C@H]1CC#N

---

atom	x (Å)	y (Å)	z (Å)
N1	3.168	0.634	-1.488
O2	-2.019	0.441	0.405
H3	-0.166	-0.512	-1.643
O4	-1.799	-1.852	0.768
H5	-2.813	0.307	0.927
H6	0.666	-1.503	-0.454
C7	0.055	-0.610	-0.578
O8	1.156	0.419	1.211
O9	0.259	1.817	-0.406
H10	-1.234	-2.615	0.654
H11	1.621	1.201	1.521
B12	-1.292	-0.706	0.244
H13	-0.649	1.738	-0.086
C14	2.163	0.644	-0.917
C15	0.884	0.598	-0.157

SMILES: N#CC(O)(O)CB(O)O